Conformers of COC(=O)[C@H](O)CC(=O)CCC(C)=O (calculated, gas phase, atoms numbered as in the SMILES, hydrogens last, ±0.1 kcal/mol)

conformer: shape | relative energy (kcal/mol)
- 1: C1-O2-C3-O4 5°; O2-C3-C5-O6 173°; C3-C5-O6-H19 6°; C3-C5-C7-C8 55°; C5-C7-C8-O9 -28°; hydrogen bond O6-H···O4 2.04 Å | 0.00
- 2: C1-O2-C3-O4 -2°; O2-C3-C5-O6 169°; C3-C5-O6-H19 12°; C3-C5-C7-C8 -74°; C5-C7-C8-O9 -46°; hydrogen bond O6-H···O4 2.07 Å | 0.19
- 3: C1-O2-C3-O4 -1°; O2-C3-C5-O6 -19°; C3-C5-O6-H19 -61°; C3-C5-C7-C8 60°; C5-C7-C8-O9 15°; hydrogen bond O6-H···O9 2.15 Å | 1.17
- 4: C1-O2-C3-O4 5°; O2-C3-C5-O6 174°; C3-C5-O6-H19 7°; C3-C5-C7-C8 55°; C5-C7-C8-O9 -32°; hydrogen bond O6-H···O4 2.04 Å | 1.70
- 5: C1-O2-C3-O4 1°; O2-C3-C5-O6 -174°; C3-C5-O6-H19 -6°; C3-C5-C7-C8 175°; C5-C7-C8-O9 -142°; hydrogen bond O6-H···O4 2.05 Å | 3.39